# Enthalpies of homolysis of O=C(OCC1CC1)C(O)S, computed (isolated molecules, 298.15 K, some bonds left out, machine-learned potential, ±0.5 kcal/mol)

bond	radicals formed	enthalpy of homolysis (kcal/mol)
C-O	O=[C]C(O)S + [O]CC1CC1	101.7
C-C	[CH2]OC(=O)C(O)S + [CH]1CC1	100.1
C-C	O=[C]OCC1CC1 + O[CH]S	85.5
C-O	O=C([CH]S)OCC1CC1 + [OH]	80.8
C-S	O=C([CH]O)OCC1CC1 + [SH]	59.5
C-H	O=C(O[CH]C1CC1)C(O)S + [H]	97.0
C-H	O=C(OC[C]1CC1)C(O)S + [H]	107.8
C-H	O=C(OCC1[CH]C1)C(O)S + [H]	110.0
C-H	O=C(OCC1CC1)[C](O)S + [H]	81.7
O-H	[O]C(S)C(=O)OCC1CC1 + [H]	107.1
S-H	O=C(OCC1CC1)C(O)[S] + [H]	88.4